Bond lengths and angles (computed, gas phase, atoms numbered as in the SMILES, hydrogens last):

NN[C@@H](O)c1c(Cl)ccnc1CO:

bond     length (Å)
N1-N2    1.431
N2-C3    1.440
C3-O4    1.426
C3-C5    1.509
C5:C6    1.393
C6-Cl7   1.729
C6:C8    1.388
C8:C9    1.383
C9:N10   1.334
N10:C11  1.337
C11-C12  1.509
C12-O13  1.431
C11:C5   1.408

angle        value (degrees)
N1-N2-C3     109.0
N2-C3-O4     114.4
N2-C3-C5     109.0
O4-C3-C5     108.6
C3-C5-C6     121.3
C3-C5-C11    122.4
C6-C5-C11    116.2
C5-C6-Cl7    121.8
C5-C6-C8     120.8
Cl7-C6-C8    117.4
C6-C8-C9     117.8
C8-C9-N10    123.3
C9-N10-C11   118.3
N10-C11-C12  113.5

C#CCS[C@@]1(C(=O)Cc2cccc(C(C)C)c2Cl)C[C@@H]1S(C)(=O)=O:

bond      length (Å)
C1#C2     1.205
C2-C3     1.455
C3-S4     1.817
S4-C5     1.785
C5-C6     1.519
C6=O7     1.209
C6-C8     1.517
C8-C9     1.511
C9:C10    1.396
C10:C11   1.386
C11:C12   1.389
C12:C13   1.394
C13-C14   1.513
C14-C15   1.524
C14-C16   1.531
C13:C17   1.402
C17-Cl18  1.739
C5-C19    1.493
C19-C20   1.507
C20-S21   1.755
S21-C22   1.764
S21=O23   1.433
S21=O24   1.436
C20-C5    1.509
C17:C9    1.398

angle       value (degrees)
C1-C2-C3    179.8
C2-C3-S4    113.9
C3-S4-C5    99.6
S4-C5-C6    112.4
S4-C5-C19   119.9
S4-C5-C20   113.3
C6-C5-C19   118.9
C6-C5-C20   123.0
C19-C5-C20  60.3
C5-C6-O7    119.3
C5-C6-C8    118.2
O7-C6-C8    122.1
C6-C8-C9    110.1
C8-C9-C10   118.9

C#CCS[C@@]1(C(=O)Cc2cccc(C(C)C)c2Cl)C[C@H]1S(C)(=O)=O:

bond      length (Å)
C1#C2     1.206
C2-C3     1.454
C3-S4     1.816
S4-C5     1.786
C5-C6     1.518
C6=O7     1.209
C6-C8     1.518
C8-C9     1.498
C9:C10    1.391
C10:C11   1.387
C11:C12   1.388
C12:C13   1.396
C13-C14   1.512
C14-C15   1.530
C14-C16   1.524
C13:C17   1.398
C17-Cl18  1.744
C5-C19    1.514
C19-C20   1.492
C20-S21   1.760
S21-C22   1.762
S21=O23   1.437
S21=O24   1.432
C20-C5    1.519
C17:C9    1.396

angle       value (degrees)
C1-C2-C3    177.7
C2-C3-S4    113.1
C3-S4-C5    103.3
S4-C5-C6    115.6
S4-C5-C19   123.0
S4-C5-C20   122.8
C6-C5-C19   111.6
C6-C5-C20   112.9
C19-C5-C20  58.9
C5-C6-O7    120.4
C5-C6-C8    117.2
O7-C6-C8    122.4
C6-C8-C9    112.2
C8-C9-C10   120.6

N#C[C@@H]1CCC=C[C@H]1C1CC1:

bond     length (Å)
N1#C2    1.157
C2-C3    1.465
C3-C4    1.532
C4-C5    1.522
C5-C6    1.500
C6=C7    1.334
C7-C8    1.505
C8-C9    1.509
C9-C10   1.501
C10-C11  1.504
C8-C3    1.537
C11-C9   1.502

angle       value (degrees)
N1-C2-C3    178.0
C2-C3-C4    110.5
C2-C3-C8    110.8
C4-C3-C8    111.1
C3-C4-C5    109.9
C4-C5-C6    111.6
C5-C6-C7    123.3
C6-C7-C8    124.5
C7-C8-C9    110.5
C7-C8-C3    109.9
C9-C8-C3    111.7
C8-C9-C10   120.1
C8-C9-C11   119.1
C10-C9-C11  60.1

CC[C@@H]1CCC[C@@](C=O)(CNC)C1:

bond     length (Å)
C1-C2    1.523
C2-C3    1.526
C3-C4    1.527
C4-C5    1.524
C5-C6    1.527
C6-C7    1.541
C7-C8    1.516
C8=O9    1.206
C7-C10   1.528
C10-N11  1.453
N11-C12  1.454
C7-C13   1.529
C13-C3   1.527

angle       value (degrees)
C1-C2-C3    114.1
C2-C3-C4    110.8
C2-C3-C13   111.8
C4-C3-C13   109.4
C3-C4-C5    112.2
C4-C5-C6    111.1
C5-C6-C7    112.3
C6-C7-C8    106.5
C6-C7-C10   110.3
C6-C7-C13   109.5
C8-C7-C10   106.6
C8-C7-C13   110.3
C10-C7-C13  113.5
C7-C8-O9    125.0

CC[C@@H]1CCC[C@](C=O)(CNC)C1:

bond     length (Å)
C1-C2    1.523
C2-C3    1.526
C3-C4    1.526
C4-C5    1.523
C5-C6    1.526
C6-C7    1.529
C7-C8    1.515
C8=O9    1.206
C7-C10   1.530
C10-N11  1.451
N11-C12  1.454
C7-C13   1.536
C13-C3   1.526

angle       value (degrees)
C1-C2-C3    114.1
C2-C3-C4    112.9
C2-C3-C13   110.1
C4-C3-C13   109.4
C3-C4-C5    111.1
C4-C5-C6    111.8
C5-C6-C7    113.3
C6-C7-C8    111.9
C6-C7-C10   111.6
C6-C7-C13   111.0
C8-C7-C10   106.2
C8-C7-C13   108.1
C10-C7-C13  107.8
C7-C8-O9    125.9